Calculated positions (Å) and forces (eV/Å, ±0.009), a distorted molecule. Atoms in the order of the SMILES, hydrogens last

C#CC[SiH2]CCC=C

Energy above the relaxed shape: 1.662 eV

Positions:
C1 -1.764 -1.399 -2.373
C2 -1.760 -0.506 -1.549
C3 -1.785 0.484 -0.541
Si4 -0.125 1.547 -0.589
C5 1.237 0.348 -0.797
C6 1.313 -0.733 0.337
C7 1.110 -0.251 1.761
C8 0.318 -0.514 2.620
H9 -1.854 -2.148 -3.232
H10 -1.735 0.100 0.435
H11 -2.705 1.091 -0.600
H12 -0.183 2.309 -1.913
H13 -0.071 2.448 0.562
H14 1.301 -0.042 -1.735
H15 2.176 0.971 -0.639
H16 0.468 -1.436 0.217
H17 2.205 -1.408 0.315
H18 2.023 0.448 2.041
H19 0.226 -0.067 3.617
H20 -0.535 -1.207 2.357

Forces:
C1 -0.230 -1.106 -1.757
C2 -0.185 -1.541 -1.031
C3 0.680 2.502 -0.134
Si4 -1.988 -0.086 -1.862
C5 2.346 1.166 4.564
C6 -1.518 -1.594 0.109
C7 10.943 4.703 -7.279
C8 -9.224 -3.252 7.009
H9 0.304 1.639 2.012
H10 -0.193 -0.976 1.372
H11 0.479 -0.071 -0.041
H12 0.082 -0.096 0.831
H13 0.140 0.046 0.172
H14 -0.029 -1.245 -2.537
H15 -0.823 -0.487 -0.436
H16 0.197 0.085 -0.453
H17 -0.397 0.943 -0.204
H18 -1.819 -0.987 -0.353
H19 0.446 -0.267 -0.454
H20 0.790 0.623 0.473